## Reaction energies, computed (gas phase, 298.15 K, ±3 kJ/mol)

| reaction | type | reaction enthalpy (kJ/mol) | ΔG (kJ/mol) |
| --- | --- | --- | --- |
| CC(=O)NC(C)(C)C + C = CC + CC(C)(C)NC=O | exchange of groups with methane | 35.4 | 34.8 |
| CC(=O)NC(C)(C)CBr + ClCl = CC(C)(CBr)NC(=O)CCl + Cl | chlorination of a saturated carbon | -113.1 | -107.6 |
| CC(=O)NC(C)(C)CC(=O)O + CN = CNC(=O)CC(C)(C)NC(C)=O + O | condensation of the acid with methylamine | -38.0 | -33.3 |
| CC(=O)NC(C)(C)CC(F)(F)F + ClCl = CC(=O)NC(C)(CCl)CC(F)(F)F + Cl | chlorination of a saturated carbon | -116.1 | -113.2 |
| CC(=O)NC(C)(C)CCc1ccccc1 + O[N+](=O)[O-] = CC(=O)NC(C)(C)CCc1ccccc1[N+](=O)[O-] + O | nitration of the aromatic ring with nitric acid | -122.8 | -116.3 |
| CC(=O)NC(C)(C)CF + C = CC + CC(C)(CF)NC=O | exchange of groups with methane | 36.6 | 35.8 |